Distorted molecules, calculated forces (kJ/mol/Å, ±0.9) and positions (Å). Atoms in the order of the SMILES, hydrogens last

# CC(=O)/C=C/C=C\C=C/CCl

Energy above the relaxed shape: 62.5 kJ/mol

22
forces, positions
C 1.0 -1.5 -1.1 2.844 -1.874 -1.651
C 1.3 0.3 -0.2 1.690 -2.846 -1.606
O -1.4 3.6 1.7 1.797 -3.974 -2.053
C -6.8 -7.7 0.0 0.411 -2.417 -1.007
C -7.7 43.7 17.7 0.185 -1.195 -0.490
C -179.8 163.2 119.7 -1.083 -0.815 0.090
C 943.9 -192.7 -396.6 -1.507 0.407 0.665
C -189.0 -41.8 48.9 -0.485 1.523 0.707
C 23.3 10.4 -5.5 -0.790 2.738 1.193
C 3.7 0.8 1.5 -2.117 3.166 1.708
Cl -1.3 -0.3 -0.6 -2.008 3.530 3.465
H 0.3 0.1 0.3 3.114 -1.554 -0.645
H 0.0 0.2 -0.2 2.574 -0.986 -2.221
H -0.8 0.4 0.3 3.693 -2.363 -2.118
H 0.3 0.4 0.1 -0.366 -3.171 -1.007
H 1.3 -0.9 -1.0 0.982 -0.463 -0.507
H 8.2 -21.9 -10.5 -1.851 -1.579 0.093
H -576.3 66.4 227.2 -2.386 0.517 1.014
H -18.8 -28.7 -3.5 0.529 1.378 0.359
H -0.4 5.2 1.1 -0.014 3.492 1.227
H -0.1 -0.6 0.6 -2.446 4.089 1.236
H -0.9 1.5 0.1 -2.887 2.413 1.594

# Nc1ccc([C@@H]2N[C@@H]2c2ccncc2)cc1

Energy above the relaxed shape: 52.9 kJ/mol

29
forces, positions
N -7.3 -132.3 -8.1 2.142 2.111 -3.088
C -8.1 55.2 80.5 1.842 1.348 -1.938
C 53.0 89.8 -145.3 1.771 -0.047 -1.964
C -70.1 0.7 54.0 1.584 -0.775 -0.819
C 81.6 149.6 -99.8 1.348 -0.153 0.404
C -64.0 -84.8 188.1 1.119 -0.909 1.607
N -52.9 130.0 -97.4 0.599 -2.285 1.478
C 55.1 90.5 -63.3 -0.306 -1.297 2.062
C -5.5 -15.1 10.6 -1.464 -0.837 1.241
C -247.1 314.1 169.5 -1.686 -1.363 -0.037
C 205.4 -194.4 -35.4 -2.800 -0.825 -0.741
N -169.6 80.3 -61.9 -3.592 0.069 -0.253
C -74.1 112.3 43.7 -3.395 0.523 0.972
C 119.0 -197.4 -123.5 -2.350 0.156 1.753
C -17.2 -143.5 -75.9 1.437 1.273 0.463
C 17.0 -62.0 -124.9 1.669 2.012 -0.676
H -27.2 85.4 -9.8 1.796 3.033 -3.007
H 16.9 24.4 65.0 1.850 1.683 -3.971
H -6.4 9.0 51.3 1.909 -0.540 -2.937
H 5.8 -39.7 23.8 1.508 -1.839 -0.912
H -57.4 -22.9 -59.3 1.823 -0.711 2.447
H 68.4 -118.2 122.9 0.977 -2.823 2.196
H -4.3 -21.0 9.5 -0.445 -1.262 3.133
H 170.2 -210.4 -123.1 -1.046 -2.044 -0.414
H -18.3 34.7 16.1 -2.986 -1.230 -1.738
H 21.3 -25.5 -22.6 -4.116 1.257 1.347
H 20.4 65.0 146.0 -2.225 0.519 2.718
H -10.1 24.5 72.8 1.278 1.786 1.378
H 5.7 1.7 -3.6 1.702 3.092 -0.627

# CC(=O)O/N=C\C=C\C(=O)O

Energy above the relaxed shape: 83.7 kJ/mol

18
forces, positions
C -100.9 198.5 -234.8 -3.198 -0.827 -1.705
C 228.3 103.5 113.4 -2.811 0.117 -0.638
O -33.0 -25.0 -21.5 -3.484 0.887 -0.036
O -139.4 -84.9 -81.4 -1.383 0.199 -0.251
N -56.6 8.9 -48.0 -0.610 -0.730 -0.975
C -116.0 18.9 36.9 0.621 -0.717 -0.631
C -40.9 -151.3 -228.2 1.151 0.077 0.457
C 275.0 208.6 246.4 2.421 -0.078 0.698
C 265.4 -190.1 -124.3 3.065 0.837 1.731
O -203.9 62.2 25.1 4.285 0.717 1.919
O 92.7 156.0 239.6 2.284 1.723 2.300
H 7.7 -119.7 30.6 -2.986 -1.822 -1.442
H 160.1 -73.6 10.0 -4.312 -0.595 -1.859
H -95.0 -30.4 177.7 -2.619 -0.604 -2.690
H 33.1 -16.9 -0.5 1.226 -1.393 -1.203
H -57.7 78.0 82.0 0.519 0.770 0.917
H -85.3 -36.7 -34.0 3.239 -0.646 0.258
H -133.6 -105.9 -188.8 2.853 2.183 3.030